# Calculated reaction thermochemistry (gas phase, 298.15 K, ±0.5 kcal/mol)

reaction: type; ΔH (kcal/mol)
CC(=O)N=[N+]=[N-] -> CN=C=O + N#N: rearrangement of the acyl azide to the isocyanate; -51.8
CCCC(=O)N=[N+]=[N-] + C#C -> CCCC(=O)n1ccnn1: addition of acetylene to the azide; -60.3